Conformers, calculated (isolated molecules, atoms numbered as in the SMILES, hydrogens last, ±0.1 kcal/mol)

C#CCOc1cn(C)c(C#CC(C)=O)n1:

conformer: shape | relative energy (kcal/mol)
- 1: C2-C3-O4-C5 180°; C3-O4-C5-C6 -180° | 0.00
- 2: C2-C3-O4-C5 73°; C3-O4-C5-C6 -165° | 0.04
- 3: C2-C3-O4-C5 -73°; C3-O4-C5-C6 161° | 0.04
- 4: C2-C3-O4-C5 180°; C3-O4-C5-C6 180° | 0.44

CS(=O)(=O)/C=C/c1c[nH]cn1:

- 1: C1-S2-C5-C6 114°; C5-C6-C7-C8 -177° | 0.00
- 2: C1-S2-C5-C6 111°; C5-C6-C7-C8 -8° | 2.27
- 3: C1-S2-C5-C6 180°; C5-C6-C7-C8 -179° | 4.01

CN(C)c1ncccc1OC(F)(F)F:

- 1: C1-N2-C4-N5 -7°; C8-C9-O10-C11 81°; C9-O10-C11-F12 -68° | 0.00
- 2: C1-N2-C4-N5 -9°; C8-C9-O10-C11 -30°; C9-O10-C11-F12 73° | 1.38
- 3: C1-N2-C4-N5 -9°; C8-C9-O10-C11 104°; C9-O10-C11-F12 -2° | 1.55